**Au6 clusters (from a machine-learned potential, ±0.5 kcal/mol), calculated**

| isomer | shape | neighbours per atom | mean bond (Å) | relative energy (kcal/mol) |
| --- | --- | --- | --- | --- |
| A | flat | 3.0 | 2.64 | 0 |
| B | flattened | 3.3 | 2.68 | 21 |
| C | flat | 3.0 | 2.65 | 36 |
| D | compact | 3.0 | 2.66 | 38 |
| E | compact | 3.3 | 2.69 | 39 |
| F | round | 4.0 | 2.76 | 45 |

Isomer A (Å):
Au (-1.73, 0.33, -1.05); Au (-0.36, -1.97, -0.47); Au (-1.77, 2.20, 0.73); Au (-1.61, -1.65, -2.71); Au (-0.45, 0.07, 1.35); Au (0.84, -2.12, 1.82)

Isomer B (Å):
atom,x,y,z
Au,-1.290,1.547,-0.935
Au,-2.320,-0.570,0.454
Au,2.045,-1.184,0.056
Au,-0.259,-2.263,1.057
Au,1.406,1.170,-1.179
Au,0.095,0.335,0.936

Isomer C (Å):
Au -1.595 0.992 0.214
Au 0.042 2.947 -0.149
Au 2.836 2.563 0.121
Au -0.456 -1.309 0.809
Au 1.195 0.610 0.470
Au 1.702 4.852 -0.527

* * *

**Si7 clusters (from a machine-learned potential, ±0.05 eV)**

isomer  shape    neighbours per atom  mean bond (Å)  relative energy (eV)
A       compact  4.6                  2.47           0.0
B       compact  4.3                  2.45           0.8
C       compact  3.7                  2.43           1.1
D       compact  4.3                  2.47           1.6
E       compact  3.7                  2.47           2.0
F       long     3.7                  2.43           2.5

Isomer A (Å):
atom,x,y,z
Si,0.831,-1.298,-0.251
Si,0.470,1.745,-2.834
Si,-0.470,0.494,0.857
Si,1.414,-0.524,-2.531
Si,-0.697,2.375,-0.740
Si,-0.759,0.056,-1.543
Si,1.379,1.063,-0.656

Isomer B (Å):
Si -0.082 1.589 -0.342
Si 2.497 1.397 -0.065
Si 1.108 0.334 1.464
Si 1.307 -0.416 -0.902
Si -0.752 -0.324 -1.974
Si -0.846 -0.700 0.317
Si -1.084 0.923 1.964

Isomer C (Å):
Si 0.767 -1.179 0.970
Si 1.148 2.574 0.612
Si -1.476 1.988 0.105
Si 0.356 0.593 -0.460
Si 2.145 0.670 1.608
Si -0.243 0.975 1.938
Si -0.636 3.508 1.751